Computed acidities of CC(CC=O)(C(N)Cl)C1CCCN1 (gas phase, 298.15 K, ±2 kJ/mol):

ion formed: atom, deprotonation enthalpy (kJ/mol)
CC([CH-]C=O)(C(N)Cl)C1CCCN1: C, 1476
CC(CC=O)(C(N)Cl)C1CCC[N-]1: N, 1551